Distorted molecules, calculated positions (Å), relaxed positions (Å), forces (eV/Å, ±0.009) and work on the way back, half of force times distance (eV). Atoms in the order of the SMILES, hydrogens last

## C=CO[C@@H](/C=C/c1ccc(C)cc1)C(N)=O

C1: at (0.992, -0.824, -5.028); relaxed (0.906, -0.800, -5.034); force (-6.081, -0.112, -2.878); work (0.269)
C2: at (1.619, -0.637, -3.945); relaxed (1.632, -0.560, -3.943); force (4.296, 1.443, 3.488); work (0.087)
O3: at (1.228, -0.207, -2.691); relaxed (1.186, -0.205, -2.705); force (-2.041, -0.700, -1.025); work (0.049)
C4: at (-0.247, -0.219, -2.568); relaxed (-0.218, -0.218, -2.523); force (2.878, 2.201, 2.764); work (0.105)
C5: at (-0.554, -0.204, -1.063); relaxed (-0.539, -0.213, -1.060); force (2.416, -0.019, 0.089); work (0.018)
C6: at (0.414, -0.247, -0.092); relaxed (0.376, -0.241, -0.087); force (-3.737, 0.270, -0.297); work (0.071)
C7: at (0.103, -0.227, 1.369); relaxed (0.097, -0.222, 1.354); force (0.229, -0.181, -2.844); work (0.020)
C8: at (-1.124, -0.058, 1.952); relaxed (-1.182, -0.022, 1.885); force (-4.860, 1.487, -4.235); work (0.310)
C9: at (-1.391, 0.024, 3.261); relaxed (-1.390, -0.016, 3.254); force (2.460, -1.167, 1.457); work (0.019)
C10: at (-0.292, -0.236, 4.168); relaxed (-0.333, -0.205, 4.149); force (-1.064, 0.348, -2.018); work (0.046)
C11: at (-0.584, -0.215, 5.593); relaxed (-0.565, -0.165, 5.632); force (-0.065, 2.494, 1.810); work (0.097)
C12: at (0.965, -0.430, 3.612); relaxed (0.941, -0.402, 3.623); force (-1.029, 0.073, -1.305); work (0.006)
C13: at (1.139, -0.423, 2.169); relaxed (1.152, -0.407, 2.248); force (2.456, -0.296, 4.585); work (0.195)
C14: at (-0.880, 0.972, -3.212); relaxed (-0.911, 0.989, -3.168); force (-2.491, 1.550, -0.358); work (0.044)
N15: at (-0.182, 2.118, -3.364); relaxed (-0.143, 2.090, -3.284); force (5.434, -4.852, 2.497); work (0.274)
O16: at (-2.092, 0.954, -3.451); relaxed (-2.084, 0.928, -3.479); force (0.801, -0.591, 0.048); work (0.010)
H17: at (1.412, -1.014, -5.996); relaxed (1.427, -1.078, -5.936); force (0.398, -0.203, 0.115); work (0.013)
H18: at (-0.181, -0.701, -5.005); relaxed (-0.170, -0.727, -5.071); force (2.410, -0.377, -0.369); work (0.030)
H19: at (2.711, -0.629, -3.953); relaxed (2.710, -0.623, -3.943); force (-0.200, -0.258, 0.115); work (0.000)
H20: at (-0.637, -1.084, -2.936); relaxed (-0.649, -1.105, -2.995); force (-1.003, -2.344, -1.449); work (0.073)
H21: at (-1.592, -0.212, -0.857); relaxed (-1.600, -0.176, -0.848); force (-0.805, 0.136, 0.349); work (0.007)
H22: at (1.429, -0.311, -0.330); relaxed (1.421, -0.294, -0.365); force (1.310, -0.007, -0.488); work (0.003)
H23: at (-2.072, 0.155, 1.146); relaxed (-2.024, 0.138, 1.224); force (2.594, -0.682, 2.408); work (0.162)
H24: at (-2.369, 0.110, 3.627); relaxed (-2.389, 0.138, 3.640); force (-1.120, 0.326, 0.430); work (0.019)
H25: at (-0.539, 0.865, 5.988); relaxed (-0.587, 0.864, 5.993); force (-0.537, -1.141, -0.741); work (0.012)
H26: at (0.215, -0.593, 6.164); relaxed (0.224, -0.688, 6.168); force (0.873, -1.167, 0.673); work (0.061)
H27: at (-1.538, -0.630, 5.927); relaxed (-1.518, -0.624, 5.892); force (0.204, -0.069, -0.340); work (0.008)
H28: at (1.777, -0.607, 4.277); relaxed (1.778, -0.553, 4.292); force (0.642, -0.129, 0.165); work (-0.002)
H29: at (2.161, -0.557, 1.850); relaxed (2.151, -0.563, 1.860); force (-0.043, -0.044, -0.449); work (-0.002)
H30: at (0.870, 1.996, -3.085); relaxed (0.834, 2.052, -3.065); force (-2.863, 0.994, -0.972); work (0.070)
H31: at (-0.585, 2.904, -3.682); relaxed (-0.537, 2.908, -3.711); force (-1.460, 3.019, -1.223); work (-0.011)

Sum of the work: 2.063 eV. Energy above the relaxed shape: 2.158 eV

## N#C/C=C\C=N/C(N)=O

N1: at (-3.827, -1.409, -1.264); relaxed (-3.667, -1.316, -1.253); force (7.002, 5.211, 3.048); work (0.819)
C2: at (-2.891, -0.626, -0.824); relaxed (-3.018, -0.451, -0.841); force (-7.504, -2.576, -2.290); work (0.271)
C3: at (-2.391, 0.667, -0.226); relaxed (-2.232, 0.634, -0.336); force (10.154, -12.304, 0.988); work (0.956)
C4: at (-0.926, 0.502, 0.120); relaxed (-0.942, 0.502, 0.015); force (-3.149, -1.127, -3.099); work (0.188)
C5: at (-0.018, -0.690, -0.266); relaxed (-0.234, -0.772, -0.106); force (-6.767, -3.233, 1.383); work (0.974)
N6: at (1.021, -1.121, 0.322); relaxed (0.987, -1.005, 0.186); force (0.710, 0.222, -0.301); work (0.021)
C7: at (1.827, -0.030, 0.779); relaxed (1.769, 0.034, 0.763); force (-2.106, -1.631, -1.954); work (0.025)
N8: at (2.856, 0.044, -0.005); relaxed (2.959, 0.161, 0.125); force (-1.196, 12.877, 8.653); work (1.254)
O9: at (1.463, 0.868, 1.450); relaxed (1.429, 0.698, 1.719); force (-0.500, 1.656, 3.060); work (0.279)
H10: at (-2.732, 1.505, -0.375); relaxed (-2.739, 1.583, -0.242); force (-4.227, 8.328, -0.924); work (0.278)
H11: at (-0.258, 1.150, 0.539); relaxed (-0.409, 1.353, 0.407); force (0.378, 2.885, 1.275); work (0.180)
H12: at (-0.779, -1.575, -0.595); relaxed (-0.807, -1.608, -0.501); force (2.090, 1.730, -0.175); work (-0.066)
H13: at (3.584, 0.743, 0.429); relaxed (3.647, 0.755, 0.551); force (-2.158, -1.215, -1.254); work (-0.152)
H14: at (3.325, -0.461, -0.456); relaxed (3.258, -0.569, -0.492); force (7.272, -10.821, -8.408); work (0.492)

Sum of the work: 5.519 eV. Energy above the relaxed shape: 6.013 eV